# Vibrations, calculated (gas phase, harmonic)

## c1ccc([C@@H](CCC[C@@]23CCC[C@@H]2OCC3)c2cnn[nH]2)nc1, C18H24N4O

Vibrational wavenumbers, cm⁻¹: 19, 24, 38, 48, 72, 79, 85, 102, 126, 137, 166, 210, 212, 235, 261, 281, 306, 327, 348, 380, 406, 413, 430, 465, 537, 545, 604, 624, 642, 656, 670, 685, 712, 720, 753, 763, 764, 803, 820, 839, 843, 866, 877, 885, 898, 904, 917, 932, 940, 958, 978, 986, 994, 1015, 1016, 1017, 1038, 1046, 1060, 1062, 1070, 1074, 1084, 1096, 1099, 1114, 1123, 1130, 1142, 1163, 1167, 1194, 1209, 1214, 1223, 1236, 1242, 1256, 1263, 1275, 1285, 1292, 1305, 1313, 1322, 1328, 1335, 1342, 1347, 1356, 1363, 1369, 1379, 1379, 1385, 1397, 1411, 1462, 1477, 1481, 1483, 1488, 1493, 1498, 1502, 1510, 1512, 1538, 1610, 1621, 1643, 3003, 3006, 3025, 3027, 3035, 3038, 3042, 3044, 3047, 3059, 3069, 3081, 3087, 3088, 3100, 3107, 3111, 3116, 3178, 3189, 3203, 3217, 3265, 3616
Zero-point energy: 254.3 kcal/mol
Entropy at 298.15 K (vibrations below 60 cm^-1 counted as 60): 610.8 J/(mol K)
Rotational constants (GHz): 0.503, 0.130, 0.115

## c1ccc([C@@H](CCC[C@@]23CCC[C@H]2OCC3)c2cnn[nH]2)nc1, C18H24N4O

Vibrational wavenumbers, cm⁻¹: 8, 24, 40, 41, 63, 70, 94, 101, 124, 128, 169, 177, 202, 221, 236, 276, 298, 328, 348, 356, 371, 411, 471, 486, 542, 553, 595, 624, 648, 660, 672, 698, 703, 722, 753, 756, 763, 765, 797, 813, 825, 840, 869, 873, 886, 898, 905, 935, 965, 983, 985, 992, 998, 1012, 1014, 1016, 1025, 1047, 1066, 1070, 1071, 1079, 1083, 1090, 1106, 1118, 1130, 1140, 1164, 1167, 1186, 1200, 1204, 1208, 1222, 1234, 1246, 1259, 1260, 1267, 1273, 1282, 1296, 1300, 1318, 1322, 1326, 1338, 1345, 1361, 1366, 1374, 1377, 1382, 1386, 1409, 1437, 1461, 1477, 1487, 1490, 1495, 1502, 1510, 1510, 1514, 1526, 1531, 1610, 1621, 1643, 2921, 3021, 3025, 3034, 3045, 3053, 3053, 3063, 3066, 3067, 3074, 3080, 3093, 3096, 3100, 3114, 3126, 3130, 3177, 3188, 3202, 3217, 3269, 3615
Zero-point energy: 254.2 kcal/mol
Entropy at 298.15 K (vibrations below 60 cm^-1 counted as 60): 617.3 J/(mol K)
Rotational constants (GHz): 0.406, 0.130, 0.113

## c1ccc([C@@H](CCO[C@H]2CCCSC2)c2cscn2)nc1, C16H20N2OS2

Vibrational wavenumbers, cm⁻¹: 8, 20, 26, 32, 43, 69, 78, 101, 106, 160, 182, 191, 211, 224, 268, 288, 311, 321, 356, 373, 410, 429, 457, 487, 496, 535, 595, 617, 623, 646, 691, 697, 726, 747, 763, 787, 804, 811, 826, 831, 845, 852, 874, 879, 896, 912, 943, 948, 960, 983, 1009, 1015, 1026, 1052, 1067, 1070, 1079, 1093, 1098, 1108, 1123, 1148, 1150, 1156, 1168, 1214, 1226, 1230, 1244, 1262, 1264, 1270, 1281, 1290, 1316, 1320, 1326, 1343, 1344, 1364, 1375, 1384, 1389, 1400, 1442, 1452, 1468, 1470, 1471, 1486, 1492, 1500, 1511, 1525, 1555, 1618, 1639, 2982, 2990, 3020, 3028, 3031, 3037, 3049, 3057, 3070, 3077, 3087, 3108, 3113, 3120, 3173, 3189, 3207, 3213, 3230, 3256
Zero-point energy: 212.0 kcal/mol
Entropy at 298.15 K (vibrations below 60 cm^-1 counted as 60): 613.3 J/(mol K)
Rotational constants (GHz): 0.397, 0.111, 0.096